Heats of reaction, calculated (gas phase, 298.15 K, ±1.7 to 4 kJ/mol)

reaction: type | ΔH (kJ/mol) | ΔG (kJ/mol)
CC(=O)OCCc1cccc(C(F)(F)F)c1 + methane, C = CC(=O)OCCc1cccc(C)c1 + fluoroform, FC(F)F: exchange of groups with methane | 23 | 9
CC(=O)OCCc1cccc(C(F)(F)F)c1 + chlorine, ClCl = CC(=O)OCCc1cc(C(F)(F)F)ccc1Cl + hydrogen chloride, Cl: chlorination of the aromatic ring | -124 | -121
CC(=O)OCCc1cccc(C(F)(F)F)c1 + chlorine, ClCl = O=C(CCl)OCCc1cccc(C(F)(F)F)c1 + hydrogen chloride, Cl: chlorination of a saturated carbon | -96 | -91
CC(=O)OCCc1cccc(C(F)(F)F)c1 + methane, C = ethane, CC + O=COCCc1cccc(C(F)(F)F)c1: exchange of groups with methane | 42 | 39
C=CCC(=O)Nc1cccc(C(=O)OC)c1 + methane, C = ethylene, C=C + CCC(=O)Nc1cccc(C(=O)OC)c1: exchange of groups with methane | 22 | 17
C=CCC(=O)Nc1cccc(C(=O)OC)c1 + 1,3-butadiene, C=CC=C = COC(=O)c1cccc(NC(=O)CC2CC=CCC2)c1: Diels-Alder reaction with 1,3-butadiene | -166 | -101
C=CCC(=O)Nc1cccc(C(=O)OC)c1 + chlorine, ClCl = C=CCC(=O)Nc1cccc(C(=O)OC)c1Cl + hydrogen chloride, Cl: chlorination of the aromatic ring | -103 | -99
C=CCC(=O)Nc1cccc(C(=O)OC)c1 + chlorine, ClCl = C=CCC(=O)Nc1cccc(C(=O)OCCl)c1 + hydrogen chloride, Cl: chlorination of a saturated carbon | -115 | -111
COC(CC(F)F)=NCCC#N + hydrogen, [H][H] = COC(CC(F)F)NCCC#N: hydrogenation of the C=N bond | -54 | -16
COC(CC(F)F)=NCCC#N + chlorine, ClCl = COC(=NCCC#N)C(Cl)C(F)F + hydrogen chloride, Cl: chlorination of a saturated carbon | -95 | -90
COC(CC(F)F)=NCCC#N + chlorine, ClCl = N#CCCN=C(CC(F)F)OCCl + hydrogen chloride, Cl: chlorination of a saturated carbon | -112 | -109
COC(CC(F)F)=NCCC#N + water, O = COC(CC(F)F)=NCCC(N)=O: addition of water to the C≡N bond | -74 | -26
O=C(OCBr)OCC(F)(F)F + methane, C = CC(F)(F)F + COC(=O)OCBr: exchange of groups with methane | -10 | -19
O=C(OCBr)OCC(F)(F)F + water, O = O=C(O)OCC(F)(F)F + OCBr: hydrolysis of the C(=O)-O bond | 1 | -7
O=C(OCBr)OCC(F)(F)F + chlorine, ClCl = O=C(OCC(F)(F)F)OC(Cl)Br + hydrogen chloride, Cl: chlorination of a saturated carbon | -99 | -96
O=C(OCBr)OCC(F)(F)F + water, O = O=C(O)OCBr + OCC(F)(F)F: hydrolysis of the C(=O)-O bond | 4 | -4
CCCC(C)CC#N + chlorine, ClCl = CCCC(C)C(Cl)C#N + hydrogen chloride, Cl: chlorination of a saturated carbon | -101 | -98
CCCC(C)CC#N + methane, C = butane, CCCC + CCCC#N: exchange of groups with methane | 19 | 11
CCCC(C)CC#N + chlorine, ClCl = CCCC(CCl)CC#N + hydrogen chloride, Cl: chlorination of a saturated carbon | -115 | -115
CCCC(C)CC#N + methane, C = CCC#N + pentane, CCCCC: exchange of groups with methane | 21 | 12
CC=[O+][O-] + chlorine, ClCl = [O-][O+]=CCCl + hydrogen chloride, Cl: chlorination of a saturated carbon | -99 | -98
CC=[O+][O-] + methane, C = C=[O+][O-] + ethane, CC: exchange of groups with methane | 56 | 53
NC(=O)C(C=O)C[SiH3] + methanol, CO = COC(O)C(C[SiH3])C(N)=O: addition of methanol to the carbonyl group | -59 | 0
NC(=O)C(C=O)C[SiH3] + chlorine, ClCl = NC(=O)C(C=O)C([SiH3])Cl + hydrogen chloride, Cl: chlorination of a saturated carbon | -113 | -109
NC(=O)C(C=O)C[SiH3] + water, O = NC(=O)C(C[SiH3])C(O)O: hydration of the carbonyl group | -43 | 7
NC(=O)C(C=O)C[SiH3] + hydrogen, [H][H] = NC(=O)C(CO)C[SiH3]: hydrogenation of the C=O bond | -81 | -42
NC(CO)C(=O)NCC(=O)O + water, O = NC(CO)C(=O)O + glycine, NCC(=O)O: hydrolysis of the C(=O)-N bond | 31 | 19
NC(CO)C(=O)NCC(=O)O + methanol, CO = COC(=O)CNC(=O)C(N)CO + water, O: esterification with methanol | -23 | -20
NC(CO)C(=O)NCC(=O)O = NC(C=O)C(=O)NCC(=O)O + hydrogen, [H][H]: loss of hydrogen from the alcohol | 77 | 36
NC(CO)C(=O)NCC(=O)O + methane, C = acetic acid, CC(=O)O + CNC(=O)C(N)CO: exchange of groups with methane | 10 | -7
ClCC1C=CCC1 = C=C1C=CCC1 + hydrogen chloride, Cl: loss of hydrogen chloride | 41 | -5
ClCC1C=CCC1 + hydrogen chloride, Cl = ClCC1CCCC1Cl: addition of hydrogen chloride to the C=C bond | -61 | -16
ClCC1C=CCC1 + methane, C = CC1C=CCC1 + chloromethane, CCl: exchange of groups with methane | 21 | 16
ClCC1C=CCC1 + water, O = OCC1C=CCC1 + hydrogen chloride, Cl: exchange of chlorine for hydroxyl | 24 | 27
NN1CCN(Cc2ccccc2)CC1 + chlorine, ClCl = NN1CCN(C(Cl)c2ccccc2)CC1 + hydrogen chloride, Cl: chlorination of a saturated carbon | -140 | -136
NN1CCN(Cc2ccccc2)CC1 + chlorine, ClCl = NN1CCN(Cc2ccc(Cl)cc2)CC1 + hydrogen chloride, Cl: chlorination of the aromatic ring | -124 | -121
NN1CCN(Cc2ccccc2)CC1 + nitric acid, O[N+](=O)[O-] = NN1CCN(Cc2ccc([N+](=O)[O-])cc2)CC1 + water, O: nitration of the aromatic ring with nitric acid | -102 | -94
NN1CCN(Cc2ccccc2)CC1 + nitric acid, O[N+](=O)[O-] = NN1CCN(Cc2cccc([N+](=O)[O-])c2)CC1 + water, O: nitration of the aromatic ring with nitric acid | -101 | -93
CCCOC(=O)c1cccc(CO)c1 + water, O = 1-propanol, CCCO + O=C(O)c1cccc(CO)c1: hydrolysis of the C(=O)-O bond | 21 | 14
CCCOC(=O)c1cccc(CO)c1 + methane, C = ethane, CC + CCOC(=O)c1cccc(CO)c1: exchange of groups with methane | 11 | 7
CCCOC(=O)c1cccc(CO)c1 + chlorine, ClCl = CCCOC(=O)c1cc(CO)ccc1Cl + hydrogen chloride, Cl: chlorination of the aromatic ring | -102 | -99
CCCOC(=O)c1cccc(CO)c1 = CCCOC(=O)c1cccc(C=O)c1 + hydrogen, [H][H]: loss of hydrogen from the alcohol | 59 | 24